Binding of pairs of molecules (computed, isolated molecules, best geometry found, against the relaxed molecules far apart, machine-learned potential, ±0.004 eV)

| pair | interaction energy (eV) | closest contact |
| --- | --- | --- |
| N[C@@H](F)Cl with CF | -0.185 | H···F 2.05 Å |
| CC(C)(C)CO with CS | -0.215 | H···S 2.43 Å |
| NCSCCF with Oc1ccccc1 | -0.358 | N···H 1.87 Å |
| CO[C@@H]1CN1 with CNC(C)=O | -0.358 | N···H 2.07 Å |